Isomers (calculated, gas phase, 298.15 K):

C14H13N3O2 (±3 kJ/mol):

isomer	relative enthalpy (kJ/mol)
CC(=O)c1ccnc(C(=O)N(C)c2ccccc2)n1	0.0
N#Cc1cc(/C=N/[C@H]2CCCCO2)cc2conc12	228.0
COc1cc(/C=N/O)ccc1/N=N/c1ccccc1	307.9
C#Cn1ncc(/C=N/O)c1Cc1cccc(OC)c1	438.4

C11H9FN2O2 (±1.1 kJ/mol):

isomer	relative enthalpy (kJ/mol)
N#CC/C=N/OC(=O)Cc1ccc(F)cc1	0.0
N#CC/C=N\OC(=O)Cc1ccc(F)cc1	2.3

C13H16O (±1 kJ/mol):

isomer	relative enthalpy (kJ/mol)
c1ccc([C@H]2CC[C@@H]([C@@H]3CO3)C2)cc1	0.0
c1ccc([C@H]2CC[C@@H]([C@H]3CO3)C2)cc1	1.6
c1ccc([C@H]2CC[C@H]([C@@H]3CO3)C2)cc1	1.9
c1ccc([C@H]2CC[C@H]([C@H]3CO3)C2)cc1	2.1

C9H11N (±1.9 kJ/mol):

isomer	relative enthalpy (kJ/mol)
C=Cc1cccc(CC)n1	0.0
CC#Cc1ccc(CC)[nH]1	109.4
N#CCC=C=CC1CCC1	222.7
C#C/C=C\NC(C=C)C=C	301.8
C#C[C@H]1CCN[C@H](C#C)C1	306.0

C10H11NO2 (±1 kJ/mol):

isomer	relative enthalpy (kJ/mol)
O=C[C@H](/C=C\CO)c1ccncc1	0.0
O=C[C@H](/C=C/CO)c1ccncc1	0.1

C5H6N2O2S (±1.9 kJ/mol):

isomer	relative enthalpy (kJ/mol)
CSc1cc(=O)[nH]c(=O)[nH]1	0.0
N#CCOC(=S)CC(N)=O	147.1
O=C(NS)Nc1ccco1	149.8
CC#CNC(=S)NC(=O)O	180.3
CS(=O)(=O)[C@H](C#N)CC#N	213.8
C#CNC(=S)NCC(=O)O	222.8
CS(=O)(=O)CC(C#N)C#N	225.6
ONC(=S)Nc1ccco1	313.3
C#CCNS(=O)(=O)CC#N	355.3
C#CCS(=O)(=O)NCC#N	358.5
CSc1ccc([N+](=O)[O-])[nH]1	390.2
C#CNC(=S)NOC(C)=O	412.8